# Heats of reaction (calculated, isolated molecules, 298.15 K, machine-learned potential, ±0.7 kcal/mol)

| reaction | type | reaction enthalpy (kcal/mol) | Gibbs energy of reaction (kcal/mol) |
| --- | --- | --- | --- |
| C=CC1COC(=O)C1 + water (O) -> CC(O)C1COC(=O)C1 | addition of water to the C=C bond | -12.3 | -0.6 |
| C=CC1COC(=O)C1 + hydrogen bromide (Br) -> O=C1CC(CCBr)CO1 | addition of hydrogen bromide to the C=C bond | -16.6 | -5.8 |
| C=CC1COC(=O)C1 + bromine (BrBr) -> O=C1CC(C(Br)CBr)CO1 | addition of bromine to the C=C bond | -28.3 | -16.7 |
| C=CC1COC(=O)C1 + hydrogen chloride (Cl) -> O=C1CC(CCCl)CO1 | addition of hydrogen chloride to the C=C bond | -14.4 | -3.7 |
| C=CC1COC(=O)C1C(F)F + bromine (BrBr) -> O=C1OCC(C(Br)CBr)C1C(F)F | addition of bromine to the C=C bond | -28.3 | -15.9 |
| C=CC1COC(=O)C1C(F)F + chlorine (ClCl) -> C=CC1(Cl)COC(=O)C1C(F)F + hydrogen chloride (Cl) | chlorination of a saturated carbon | -26.3 | -24.8 |
| C=CC1COC(=O)C1C(F)F + chlorine (ClCl) -> C=CC1COC(=O)C1(Cl)C(F)F + hydrogen chloride (Cl) | chlorination of a saturated carbon | -24.6 | -23.6 |
| C=CC1COC(=O)C1C(F)F + water (O) -> CC(O)C1COC(=O)C1C(F)F | addition of water to the C=C bond | -13.6 | -2.1 |
| C=CC1COC(=O)C1c1ccncc1 + hydrogen bromide (Br) -> CC(Br)C1COC(=O)C1c1ccncc1 | addition of hydrogen bromide to the C=C bond | -19.3 | -7.9 |
| C=CC1COC(=O)C1c1ccncc1 + chlorine (ClCl) -> C=CC1COC(=O)C1(Cl)c1ccncc1 + hydrogen chloride (Cl) | chlorination of a saturated carbon | -26.1 | -25.0 |
| C=CC1COC(=O)C1c1ccncc1 + hydrogen ([H][H]) -> CCC1COC(=O)C1c1ccncc1 | hydrogenation of the C=C bond | -30.5 | -21.8 |
| C=CC1COC(=O)C1c1ccncc1 + chlorine (ClCl) -> C=CC1COC(=O)C1c1ccncc1Cl + hydrogen chloride (Cl) | chlorination of the aromatic ring | -28.9 | -28.0 |
| CC#CC1CCOC1=O + methane (C) -> propyne (C#CC) + CC1CCOC1=O | exchange of groups with methane | 2.7 | 2.6 |
| CC#CC1CCOC1=O + chlorine (ClCl) -> O=C1OCCC1C#CCCl + hydrogen chloride (Cl) | chlorination of a saturated carbon | -24.0 | -23.0 |
| CC#CC1CCOC1=O + chlorine (ClCl) -> CC#CC1CC(Cl)OC1=O + hydrogen chloride (Cl) | chlorination of a saturated carbon | -31.4 | -30.8 |
| CC#CC1CCOC1=O + hydrogen ([H][H]) -> CC=CC1CCOC1=O | hydrogenation of the C#C bond to C=C | -40.7 | -30.9 |